Proton affinities of O=C(O)CC(=O)OS (computed, isolated molecules, 298.15 K, machine-learned potential, ±0.5 kcal/mol):

| ion formed | atom | proton affinity (kcal/mol) |
| --- | --- | --- |
| O=C(O)CC(=[OH+])OS | O | 200.4 |
| O=C(CC(O)=[OH+])OS | O | 198.7 |
| O=C(O)CC(=O)O[SH2+] | S | 183.4 |